One bond to hydrogen stretched or pressed, calculated positions (Å) and forces (meV/Å, ±9). Atoms in the order of the SMILES, hydrogens last

molecule,bond,relaxed length (Å),length (Å),"force on H, away from its neighbour (meV/Å)",energy above the relaxed shape (meV)
C#CCCC(=O)/N=C\S(C)(=O)=O,C4–H17,1.089,1.001,3752,151
CSC[C@](N)(O)C(F)F,C3–H13,1.089,1.308,-3962,529

**C#CCCC(=O)/N=C\S(C)(=O)=O**

atom,x (Å),y (Å),z (Å),Fx (meV/Å),Fy (meV/Å),Fz (meV/Å)
C1,3.898,-0.030,2.561,95,-22,32
C2,2.790,0.239,2.172,-55,8,-21
C3,1.440,0.528,1.697,-67,34,56
C4,0.753,-0.732,1.181,-1733,1320,2778
C5,-0.665,-0.449,0.778,-26,23,55
O6,-1.322,0.494,1.143,-34,19,2
N7,-1.267,-1.488,0.020,0,4,-26
C8,-1.494,-1.384,-1.214,16,9,25
S9,-0.966,0.025,-2.220,34,15,-21
C10,-2.238,1.214,-1.959,-6,7,25
O11,0.246,0.517,-1.630,-26,-20,3
O12,-1.000,-0.421,-3.580,-4,4,23
H13,4.877,-0.253,2.906,-29,7,-12
H14,1.479,1.265,0.896,2,0,-1
H15,0.849,0.962,2.502,25,7,-14
H16,0.727,-1.505,1.952,-38,30,63
H17,1.245,-1.116,0.398,1852,-1423,-2937
H18,-1.994,-2.169,-1.773,-9,-18,-8
H19,-1.958,2.081,-2.555,6,-1,-9
H20,-3.182,0.804,-2.307,3,-1,-1
H21,-2.263,1.455,-0.899,-5,-4,-12

**CSC[C@](N)(O)C(F)F**

atom,x (Å),y (Å),z (Å),Fx (meV/Å),Fy (meV/Å),Fz (meV/Å)
C1,0.921,1.080,2.356,-8,16,-25
S2,0.097,-0.508,2.131,-103,-104,-36
C3,-0.869,-0.180,0.644,-2530,-2264,149
C4,-0.099,-0.325,-0.663,-150,-226,-59
N5,0.481,-1.634,-0.750,33,4,-6
O6,0.821,0.753,-0.722,-27,29,91
C7,-1.072,-0.211,-1.833,-34,-4,-30
F8,-0.351,-0.239,-2.995,19,16,11
F9,-1.731,0.968,-1.808,13,-9,1
H10,1.618,1.277,1.551,9,8,-8
H11,1.450,1.017,3.304,-8,-15,-3
H12,0.183,1.877,2.415,-5,13,5
H13,-1.844,-1.052,0.656,2945,2649,-74
H14,-1.292,0.820,0.705,-146,-103,0
H15,1.068,-1.792,0.060,-11,-4,-6
H16,1.040,-1.732,-1.587,4,3,-4
H17,1.212,0.761,-1.600,-7,-9,-20
H18,-1.792,-1.025,-1.862,7,-1,15